Calculated positions (Å), relaxed molecules. Atoms in the order of the SMILES, hydrogens last

20
C4H10O4SSi
C -2.34 -0.91 0.23
S -0.93 -1.53 -0.62
O -0.58 -2.79 -0.03
O -1.17 -1.43 -2.03
C 0.41 -0.38 -0.24
C 0.07 1.05 -0.64
Si 1.56 2.19 -0.63
C 0.76 -0.50 1.22
O 0.07 -0.07 2.12
O 1.91 -1.14 1.42
H -2.63 0.05 -0.21
H -2.11 -0.81 1.29
H -3.12 -1.65 0.06
H 1.22 -0.79 -0.84
H -0.36 1.05 -1.64
H -0.68 1.45 0.05
H 2.57 1.67 -1.58
H 1.15 3.55 -1.02
H 2.16 2.22 0.72
H 2.05 -1.20 2.37

Bonds of each atom but hydrogen, with their lengths:
C1: S2 1.76, H11 1.10, H12 1.09, H13 1.09
S2: C1 1.76, O3 1.43, O4 1.43, C5 1.81
O3: S2 1.43
O4: S2 1.43
C5: S2 1.81, C6 1.52, C8 1.51, H14 1.09
C6: C5 1.52, Si7 1.88, H15 1.09, H16 1.09
Si7: C6 1.88, H17 1.48, H18 1.47, H19 1.48
C8: C5 1.51, O9 1.21, O10 1.33
O9: C8 1.21
O10: C8 1.33, H20 0.96

Double bonds: S2=O3, S2=O4, C8=O9

SMILES: CS(=O)(=O)[C@@H](C[SiH3])C(=O)O

---

31
C13H14O4
C -2.27 1.64 -2.80
C -1.87 0.62 -1.78
C -0.86 -0.31 -2.06
C -0.48 -1.26 -1.12
C -1.10 -1.31 0.13
C -0.60 -2.25 1.20
C 0.37 -1.50 2.09
O 0.14 -1.18 3.23
C 1.72 -1.14 1.46
O 2.15 -1.82 0.55
C 2.47 0.04 2.02
C 2.93 0.95 0.87
C 1.80 1.45 0.01
O 1.93 1.91 -1.10
O 0.60 1.32 0.61
C -2.11 -0.40 0.41
C -2.49 0.55 -0.53
H -1.40 2.20 -3.15
H -2.98 2.35 -2.39
H -2.72 1.17 -3.67
H -0.36 -0.27 -3.02
H 0.32 -1.95 -1.35
H -0.09 -3.10 0.75
H -1.42 -2.60 1.83
H 1.85 0.57 2.73
H 3.35 -0.34 2.55
H 3.45 1.82 1.27
H 3.62 0.43 0.21
H -0.08 1.55 -0.03
H -2.59 -0.42 1.38
H -3.28 1.25 -0.29

Bonds of each atom but hydrogen, with their lengths:
C1: C2 1.50, H18 1.09, H19 1.08, H20 1.09
C2: C1 1.50, C3 1.40, C17 1.40
C3: C2 1.40, C4 1.39, H21 1.08
C4: C3 1.39, C5 1.40, H22 1.08
C5: C4 1.40, C6 1.51, C16 1.39
C6: C5 1.51, C7 1.52, H23 1.09, H24 1.09
C7: C6 1.52, O8 1.21, C9 1.53
O8: C7 1.21
C9: C7 1.53, O10 1.21, C11 1.51
O10: C9 1.21
C11: C9 1.51, C12 1.54, H25 1.08, H26 1.10
C12: C11 1.54, C13 1.51, H27 1.09, H28 1.09
C13: C12 1.51, O14 1.21, O15 1.35
O14: C13 1.21
O15: C13 1.35, H29 0.96
C16: C5 1.39, C17 1.39, H30 1.08
C17: C2 1.40, C16 1.39, H31 1.08

Double bonds: C7=O8, C9=O10, C13=O14
Aromatic bonds: C2:C3, C2:C17, C3:C4, C4:C5, C5:C16, C16:C17

SMILES: Cc1ccc(CC(=O)C(=O)CCC(=O)O)cc1

---

24
C10H11NOS
C -1.70 3.73 0.04
S -0.08 3.19 0.62
O -0.30 2.49 1.90
C 0.17 1.93 -0.66
C -0.73 0.72 -0.61
C 0.26 -0.12 -0.28
C 0.36 -1.55 -0.03
C 1.59 -2.13 0.25
C 1.65 -3.51 0.48
N 0.59 -4.31 0.45
C -0.59 -3.73 0.19
C -0.76 -2.38 -0.06
C 1.33 0.96 -0.27
H -1.61 4.11 -0.98
H -2.03 4.52 0.71
H -2.39 2.89 0.09
H 0.27 2.45 -1.61
H -1.79 0.60 -0.78
H 2.49 -1.54 0.29
H 2.60 -3.98 0.69
H -1.45 -4.40 0.17
H -1.74 -1.98 -0.26
H 1.77 1.16 0.70
H 2.11 0.87 -1.03

Bonds of each atom but hydrogen, with their lengths:
C1: S2 1.80, H14 1.09, H15 1.09, H16 1.09
S2: C1 1.80, O3 1.48, C4 1.81
O3: S2 1.48
C4: S2 1.81, C5 1.51, C13 1.56, H17 1.09
C5: C4 1.51, C6 1.34, H18 1.08
C6: C5 1.34, C7 1.46, C13 1.52
C7: C6 1.46, C8 1.39, C12 1.39
C8: C7 1.39, C9 1.40, H19 1.08
C9: C8 1.40, N10 1.33, H20 1.08
N10: C9 1.33, C11 1.34
C11: N10 1.34, C12 1.38, H21 1.09
C12: C7 1.39, C11 1.38, H22 1.08
C13: C4 1.56, C6 1.52, H23 1.08, H24 1.09

Double bonds: S2=O3, C5=C6
Aromatic bonds: C7:C8, C7:C12, C8:C9, C9:N10, N10:C11, C11:C12

SMILES: C[S@@](=O)[C@@H]1C=C(c2ccncc2)C1

---

28
C10H13N3O2
C 0.24 0.00 3.21
N -0.98 -0.39 2.53
C -0.94 -1.00 1.41
C -2.25 -1.39 0.75
N -3.46 -0.86 1.33
C 0.29 -1.40 0.63
C 0.65 -0.40 -0.44
C 1.22 -0.84 -1.64
C 1.58 0.06 -2.63
C 1.37 1.41 -2.41
N 1.74 2.37 -3.45
O 2.23 1.93 -4.48
O 1.54 3.56 -3.23
C 0.82 1.88 -1.23
C 0.46 0.97 -0.25
H 0.38 -0.65 4.07
H 1.14 -0.02 2.60
H 0.10 1.01 3.59
H -2.30 -2.48 0.74
H -2.20 -1.09 -0.31
H -3.48 0.15 1.21
H -3.43 -1.00 2.33
H 1.14 -1.55 1.30
H 0.09 -2.37 0.15
H 1.36 -1.90 -1.80
H 2.01 -0.27 -3.57
H 0.67 2.94 -1.09
H 0.01 1.32 0.67

Bonds of each atom but hydrogen, with their lengths:
C1: N2 1.45, H16 1.09, H17 1.09, H18 1.09
N2: C1 1.45, C3 1.28
C3: N2 1.28, C4 1.52, C6 1.51
C4: C3 1.52, N5 1.44, H19 1.09, H20 1.10
N5: C4 1.44, H21 1.02, H22 1.01
C6: C3 1.51, C7 1.51, H23 1.09, H24 1.10
C7: C6 1.51, C8 1.40, C15 1.40
C8: C7 1.40, C9 1.39, H25 1.08
C9: C8 1.39, C10 1.38, H26 1.09
C10: C9 1.38, N11 1.46, C14 1.38
N11: C10 1.46, O12 1.22, O13 1.23
O12: N11 1.22
O13: N11 1.23
C14: C10 1.38, C15 1.38, H27 1.08
C15: C7 1.40, C14 1.38, H28 1.08

Double bonds: N2=C3, N11=O12
Aromatic bonds: C7:C8, C7:C15, C8:C9, C9:C10, C10:C14, C14:C15

SMILES: C/N=C(/CN)Cc1ccc([N+](=O)[O-])cc1

---

16
C6H7ClO2
O 2.77 -0.95 -0.49
C 2.24 -1.16 0.57
O 2.93 -1.48 1.68
C 0.76 -1.12 0.83
C -0.01 -0.50 -0.29
C -0.90 0.48 -0.10
C -1.65 1.07 -1.20
C -2.56 2.04 -1.09
Cl -3.01 2.77 0.42
H 3.86 -1.51 1.43
H 0.45 -2.16 0.98
H 0.58 -0.61 1.78
H 0.19 -0.87 -1.28
H -1.09 0.86 0.89
H -1.46 0.70 -2.19
H -3.10 2.45 -1.93

Bonds of each atom but hydrogen, with their lengths:
O1: C2 1.20
C2: O1 1.20, O3 1.35, C4 1.50
O3: C2 1.35, H10 0.96
C4: C2 1.50, C5 1.49, H11 1.10, H12 1.09
C5: C4 1.49, C6 1.34, H13 1.08
C6: C5 1.34, C7 1.46, H14 1.08
C7: C6 1.46, C8 1.33, H15 1.07
C8: C7 1.33, Cl9 1.74, H16 1.08
Cl9: C8 1.74

Double bonds: O1=C2, C5=C6, C7=C8

SMILES: O=C(O)C/C=C/C=C\Cl

---

11
C3H5BrF2
C 0.92 -0.71 0.58
C -0.48 -0.25 0.23
Br -1.37 0.51 1.79
C -0.51 0.79 -0.87
F 0.34 1.81 -0.59
F -0.06 0.20 -2.01
H 0.88 -1.47 1.36
H 1.38 -1.14 -0.30
H 1.52 0.12 0.93
H -1.11 -1.07 -0.08
H -1.50 1.20 -1.05

Bonds of each atom but hydrogen, with their lengths:
C1: C2 1.51, H7 1.09, H8 1.08, H9 1.08
C2: C1 1.51, Br3 1.95, C4 1.51, H10 1.08
Br3: C2 1.95
C4: C2 1.51, F5 1.36, F6 1.36, H11 1.09
F5: C4 1.36
F6: C4 1.36

SMILES: C[C@@H](Br)C(F)F